## Calculated bonds broken and formed (gas phase, 298.15 K, bond dissociation enthalpies in kJ/mol, from a machine-learned potential, ±2 kJ/mol)

C#Cc1ccccn1 (2-ethynylpyridine) + CCl (chloromethane) -> C (methane) + C#Cc1ccc(Cl)cn1; broken H-C in C#Cc1ccccn1 (2-ethynylpyridine) 475.4, C-Cl in CCl (chloromethane) 349.7; formed H-C in C (methane) 438.0, C-Cl in C#Cc1ccc(Cl)cn1 404.6; ΔH 825.1 - 842.6 = -17.5 kJ/mol

CSc1ccnc(F)n1 + S (hydrogen sulfide) -> Fc1nccc(S)n1 + CS (methanethiol); broken C-S in CSc1ccnc(F)n1 362.9, S-H in S (hydrogen sulfide) 380.5; formed C-S in Fc1nccc(S)n1 361.6, S-H in CS (methanethiol) 360.3; ΔH 743.4 - 721.9 = 21.5 kJ/mol

CSC=[N+]=[N-] + S (hydrogen sulfide) -> [N-]=[N+]=CS + CS (methanethiol); broken C-S in CSC=[N+]=[N-] 297.3, S-H in S (hydrogen sulfide) 380.5; formed C-S in [N-]=[N+]=CS 300.3, S-H in CS (methanethiol) 360.3; ΔH 677.8 - 660.6 = 17.2 kJ/mol